**Bond strengths (computed, isolated molecules, 298.15 K, ±2 kJ/mol)**

CC(C)c1ccc(C(=O)O)cc1

{"bond": "C-C", "radicals_formed": "methyl radical, [CH3] + C[CH]c1ccc(C(=O)O)cc1", "bond_dissociation_enthalpy_kj_per_mol": 317.1}
{"bond": "C-H", "radicals_formed": "C[C](C)c1ccc(C(=O)O)cc1 + hydrogen atom, [H]", "bond_dissociation_enthalpy_kj_per_mol": 359.5}
{"bond": "C-C", "radicals_formed": "isopropyl radical, C[CH]C + O=C(O)c1cc[c]cc1", "bond_dissociation_enthalpy_kj_per_mol": 423.8}
{"bond": "C-H", "radicals_formed": "[CH2]C(C)c1ccc(C(=O)O)cc1 + hydrogen atom, [H]", "bond_dissociation_enthalpy_kj_per_mol": 425.3}
{"bond": "C-C", "radicals_formed": "CC(C)c1cc[c]cc1 + O=[C]O", "bond_dissociation_enthalpy_kj_per_mol": 450.2}
{"bond": "O-H", "radicals_formed": "CC(C)c1ccc(C([O])=O)cc1 + hydrogen atom, [H]", "bond_dissociation_enthalpy_kj_per_mol": 457.1}
{"bond": "C-O", "radicals_formed": "CC(C)c1ccc([C]=O)cc1 + hydroxyl radical, [OH]", "bond_dissociation_enthalpy_kj_per_mol": 457.8}
{"bond": "C-H", "radicals_formed": "CC(C)c1[c]cc(C(=O)O)cc1 + hydrogen atom, [H]", "bond_dissociation_enthalpy_kj_per_mol": 470.0}
{"bond": "C-H", "radicals_formed": "CC(C)c1c[c]c(C(=O)O)cc1 + hydrogen atom, [H]", "bond_dissociation_enthalpy_kj_per_mol": 475.3}

CC(C)c1ccc(C(C)C)cc1

{"bond": "C-C", "radicals_formed": "methyl radical, [CH3] + C[CH]c1ccc(C(C)C)cc1", "bond_dissociation_enthalpy_kj_per_mol": 319.9}
{"bond": "C-H", "radicals_formed": "C[C](C)c1ccc(C(C)C)cc1 + hydrogen atom, [H]", "bond_dissociation_enthalpy_kj_per_mol": 363.7}
{"bond": "C-C", "radicals_formed": "isopropyl radical, C[CH]C + CC(C)c1cc[c]cc1", "bond_dissociation_enthalpy_kj_per_mol": 421.9}
{"bond": "C-H", "radicals_formed": "[CH2]C(C)c1ccc(C(C)C)cc1 + hydrogen atom, [H]", "bond_dissociation_enthalpy_kj_per_mol": 424.8}
{"bond": "C-H", "radicals_formed": "CC(C)c1[c]cc(C(C)C)cc1 + hydrogen atom, [H]", "bond_dissociation_enthalpy_kj_per_mol": 467.3}

CC(C)c1ccc(C(F)(F)F)cc1

{"bond": "C-C", "radicals_formed": "methyl radical, [CH3] + C[CH]c1ccc(C(F)(F)F)cc1", "bond_dissociation_enthalpy_kj_per_mol": 320.0}
{"bond": "C-H", "radicals_formed": "C[C](C)c1ccc(C(F)(F)F)cc1 + hydrogen atom, [H]", "bond_dissociation_enthalpy_kj_per_mol": 362.2}
{"bond": "C-C", "radicals_formed": "isopropyl radical, C[CH]C + FC(F)(F)c1cc[c]cc1", "bond_dissociation_enthalpy_kj_per_mol": 424.6}
{"bond": "C-H", "radicals_formed": "[CH2]C(C)c1ccc(C(F)(F)F)cc1 + hydrogen atom, [H]", "bond_dissociation_enthalpy_kj_per_mol": 425.2}
{"bond": "C-C", "radicals_formed": "CC(C)c1cc[c]cc1 + F[C](F)F", "bond_dissociation_enthalpy_kj_per_mol": 465.3}
{"bond": "C-H", "radicals_formed": "CC(C)c1[c]cc(C(F)(F)F)cc1 + hydrogen atom, [H]", "bond_dissociation_enthalpy_kj_per_mol": 470.9}
{"bond": "C-H", "radicals_formed": "CC(C)c1c[c]c(C(F)(F)F)cc1 + hydrogen atom, [H]", "bond_dissociation_enthalpy_kj_per_mol": 476.3}
{"bond": "C-F", "radicals_formed": "CC(C)c1ccc([C](F)F)cc1 + fluorine atom, [F]", "bond_dissociation_enthalpy_kj_per_mol": 500.8}

CC(C)c1ccc(Cc2ccccc2)cc1

{"bond": "C-C", "radicals_formed": "methyl radical, [CH3] + C[CH]c1ccc(Cc2ccccc2)cc1", "bond_dissociation_enthalpy_kj_per_mol": 319.6}
{"bond": "C-H", "radicals_formed": "CC(C)c1ccc([CH]c2ccccc2)cc1 + hydrogen atom, [H]", "bond_dissociation_enthalpy_kj_per_mol": 346.5}
{"bond": "C-H", "radicals_formed": "C[C](C)c1ccc(Cc2ccccc2)cc1 + hydrogen atom, [H]", "bond_dissociation_enthalpy_kj_per_mol": 362.9}
{"bond": "C-C", "radicals_formed": "[CH2]c1ccc(C(C)C)cc1 + phenyl radical, [c]1ccccc1", "bond_dissociation_enthalpy_kj_per_mol": 377.9}
{"bond": "C-C", "radicals_formed": "CC(C)c1cc[c]cc1 + benzyl radical, [CH2]c1ccccc1", "bond_dissociation_enthalpy_kj_per_mol": 379.9}
{"bond": "C-C", "radicals_formed": "isopropyl radical, C[CH]C + [c]1ccc(Cc2ccccc2)cc1", "bond_dissociation_enthalpy_kj_per_mol": 422.2}
{"bond": "C-H", "radicals_formed": "[CH2]C(C)c1ccc(Cc2ccccc2)cc1 + hydrogen atom, [H]", "bond_dissociation_enthalpy_kj_per_mol": 424.7}
{"bond": "C-H", "radicals_formed": "CC(C)c1[c]cc(Cc2ccccc2)cc1 + hydrogen atom, [H]", "bond_dissociation_enthalpy_kj_per_mol": 467.7}
{"bond": "C-H", "radicals_formed": "CC(C)c1c[c]c(Cc2ccccc2)cc1 + hydrogen atom, [H]", "bond_dissociation_enthalpy_kj_per_mol": 469.9}
{"bond": "C-H", "radicals_formed": "CC(C)c1ccc(Cc2c[c]ccc2)cc1 + hydrogen atom, [H]", "bond_dissociation_enthalpy_kj_per_mol": 470.4}
{"bond": "C-H", "radicals_formed": "CC(C)c1ccc(Cc2[c]cccc2)cc1 + hydrogen atom, [H]", "bond_dissociation_enthalpy_kj_per_mol": 470.8}
{"bond": "C-H", "radicals_formed": "CC(C)c1ccc(Cc2cc[c]cc2)cc1 + hydrogen atom, [H]", "bond_dissociation_enthalpy_kj_per_mol": 472.2}

CC(C)c1ccc(P(C)(C)=O)cc1

{"bond": "C-C", "radicals_formed": "methyl radical, [CH3] + C[CH]c1ccc(P(C)(C)=O)cc1", "bond_dissociation_enthalpy_kj_per_mol": 319.2}
{"bond": "C-P", "radicals_formed": "CC(C)c1ccc([P](C)=O)cc1 + methyl radical, [CH3]", "bond_dissociation_enthalpy_kj_per_mol": 356.9}
{"bond": "C-H", "radicals_formed": "C[C](C)c1ccc(P(C)(C)=O)cc1 + hydrogen atom, [H]", "bond_dissociation_enthalpy_kj_per_mol": 362.1}
{"bond": "C-P", "radicals_formed": "CC(C)c1cc[c]cc1 + C[P](C)=O", "bond_dissociation_enthalpy_kj_per_mol": 409.2}
{"bond": "C-C", "radicals_formed": "isopropyl radical, C[CH]C + CP(C)(=O)c1cc[c]cc1", "bond_dissociation_enthalpy_kj_per_mol": 423.2}
{"bond": "C-H", "radicals_formed": "[CH2]C(C)c1ccc(P(C)(C)=O)cc1 + hydrogen atom, [H]", "bond_dissociation_enthalpy_kj_per_mol": 425.4}
{"bond": "C-H", "radicals_formed": "[CH2]P(C)(=O)c1ccc(C(C)C)cc1 + hydrogen atom, [H]", "bond_dissociation_enthalpy_kj_per_mol": 430.2}
{"bond": "C-H", "radicals_formed": "CC(C)c1c[c]c(P(C)(C)=O)cc1 + hydrogen atom, [H]", "bond_dissociation_enthalpy_kj_per_mol": 465.1}
{"bond": "C-H", "radicals_formed": "CC(C)c1[c]cc(P(C)(C)=O)cc1 + hydrogen atom, [H]", "bond_dissociation_enthalpy_kj_per_mol": 468.6}

CC(C)c1ccc(S)cc1

{"bond": "C-C", "radicals_formed": "methyl radical, [CH3] + C[CH]c1ccc(S)cc1", "bond_dissociation_enthalpy_kj_per_mol": 317.2}
{"bond": "S-H", "radicals_formed": "CC(C)c1ccc([S])cc1 + hydrogen atom, [H]", "bond_dissociation_enthalpy_kj_per_mol": 332.6}
{"bond": "C-H", "radicals_formed": "C[C](C)c1ccc(S)cc1 + hydrogen atom, [H]", "bond_dissociation_enthalpy_kj_per_mol": 360.9}
{"bond": "C-S", "radicals_formed": "CC(C)c1cc[c]cc1 + sulfanyl radical, [SH]", "bond_dissociation_enthalpy_kj_per_mol": 367.5}
{"bond": "C-C", "radicals_formed": "isopropyl radical, C[CH]C + Sc1cc[c]cc1", "bond_dissociation_enthalpy_kj_per_mol": 423.9}
{"bond": "C-H", "radicals_formed": "[CH2]C(C)c1ccc(S)cc1 + hydrogen atom, [H]", "bond_dissociation_enthalpy_kj_per_mol": 424.8}
{"bond": "C-H", "radicals_formed": "CC(C)c1[c]cc(S)cc1 + hydrogen atom, [H]", "bond_dissociation_enthalpy_kj_per_mol": 468.2}
{"bond": "C-H", "radicals_formed": "CC(C)c1c[c]c(S)cc1 + hydrogen atom, [H]", "bond_dissociation_enthalpy_kj_per_mol": 470.9}

CCc1ccc(Br)cc1

{"bond": "C-C", "radicals_formed": "methyl radical, [CH3] + [CH2]c1ccc(Br)cc1", "bond_dissociation_enthalpy_kj_per_mol": 323.9}
{"bond": "C-Br", "radicals_formed": "CCc1cc[c]cc1 + bromine atom, [Br]", "bond_dissociation_enthalpy_kj_per_mol": 344.9}
{"bond": "C-H", "radicals_formed": "C[CH]c1ccc(Br)cc1 + hydrogen atom, [H]", "bond_dissociation_enthalpy_kj_per_mol": 364.9}
{"bond": "C-H", "radicals_formed": "[CH2]Cc1ccc(Br)cc1 + hydrogen atom, [H]", "bond_dissociation_enthalpy_kj_per_mol": 425.7}
{"bond": "C-C", "radicals_formed": "ethyl radical, [CH2]C + Brc1cc[c]cc1", "bond_dissociation_enthalpy_kj_per_mol": 430.5}
{"bond": "C-H", "radicals_formed": "CCc1[c]cc(Br)cc1 + hydrogen atom, [H]", "bond_dissociation_enthalpy_kj_per_mol": 471.2}
{"bond": "C-H", "radicals_formed": "CCc1c[c]c(Br)cc1 + hydrogen atom, [H]", "bond_dissociation_enthalpy_kj_per_mol": 476.3}

CCc1ccc(C(=O)OC)cc1

{"bond": "C-C", "radicals_formed": "methyl radical, [CH3] + [CH2]c1ccc(C(=O)OC)cc1", "bond_dissociation_enthalpy_kj_per_mol": 322.2}
{"bond": "C-H", "radicals_formed": "C[CH]c1ccc(C(=O)OC)cc1 + hydrogen atom, [H]", "bond_dissociation_enthalpy_kj_per_mol": 362.8}
{"bond": "C-O", "radicals_formed": "CCc1ccc(C([O])=O)cc1 + methyl radical, [CH3]", "bond_dissociation_enthalpy_kj_per_mol": 365.1}
{"bond": "C-H", "radicals_formed": "[CH2]OC(=O)c1ccc(CC)cc1 + hydrogen atom, [H]", "bond_dissociation_enthalpy_kj_per_mol": 414.6}
{"bond": "C-O", "radicals_formed": "CCc1ccc([C]=O)cc1 + methoxy radical, C[O]", "bond_dissociation_enthalpy_kj_per_mol": 419.9}
{"bond": "C-H", "radicals_formed": "[CH2]Cc1ccc(C(=O)OC)cc1 + hydrogen atom, [H]", "bond_dissociation_enthalpy_kj_per_mol": 426.1}
{"bond": "C-C", "radicals_formed": "ethyl radical, [CH2]C + COC(=O)c1cc[c]cc1", "bond_dissociation_enthalpy_kj_per_mol": 429.6}
{"bond": "C-C", "radicals_formed": "CCc1cc[c]cc1 + CO[C]=O", "bond_dissociation_enthalpy_kj_per_mol": 453.6}
{"bond": "C-H", "radicals_formed": "CCc1[c]cc(C(=O)OC)cc1 + hydrogen atom, [H]", "bond_dissociation_enthalpy_kj_per_mol": 471.9}
{"bond": "C-H", "radicals_formed": "CCc1c[c]c(C(=O)OC)cc1 + hydrogen atom, [H]", "bond_dissociation_enthalpy_kj_per_mol": 474.9}